**Computed proton affinities (isolated molecules, 298.15 K, machine-learned potential, ±0.4 kcal/mol)**

NC(=O)C1C=C(C2CO2)C1:

ion formed,atom,proton affinity (kcal/mol)
NC(=[OH+])C1C=C(C2CO2)C1,O,213.6

NC1=CC([N+](=O)[O-])C1:

ion formed,atom,proton affinity (kcal/mol)
[NH3+]C1=CC([N+](=O)[O-])C1,N,193.5

NC1C=CC1:

ion formed,atom,proton affinity (kcal/mol)
[NH3+]C1C=CC1,N,218.5

NCC1C=C(CCl)C1:

ion formed,atom,proton affinity (kcal/mol)
[NH3+]CC1C=C(CCl)C1,N,223.3

NCC1C=C(O)C1:

ion formed,atom,proton affinity (kcal/mol)
[NH3+]CC1C=C(O)C1,N,223.2
NCC1C=C([OH2+])C1,O,179.4

NCC1C=CC1:

ion formed,atom,proton affinity (kcal/mol)
[NH3+]CC1C=CC1,N,221.6